Proton affinities (computed, gas phase, 298.15 K, ±0.6 kcal/mol):

C#CCCC(=O)SCCOC:

ion formed,atom,proton affinity (kcal/mol)
C#CCCC(=[OH+])SCCOC,O,215.1
C#CCCC(=O)[SH+]CCOC,S,197.9

CC(=O)N1CC(Cc2ccccc2)CC1=O:

ion formed,atom,proton affinity (kcal/mol)
CC(=[OH+])N1CC(Cc2ccccc2)CC1=O,O,215.7
CC(=O)N1CC(Cc2ccccc2)CC1=[OH+],O,214.9

C=CC(OC(F)(F)F)SC=CCOC:

ion formed,atom,proton affinity (kcal/mol)
C=CC(OC(F)(F)F)SC=CC[OH+]C,O,197.4
C=CC(OC(F)(F)F)[SH+]C=CCOC,S,194.0